Electron affinities of radicals, calculated (isolated molecules, 298.15 K, ±1.9 kJ/mol)

radical,anion,electron affinity (kJ/mol)
COC1CCCC1C[O],COC1CCCC1C[O-],193.6
[C]#CCOCC#C,[C-]#CCOCC#C,313.9
CC1CCCC([S])N1,CC1CCCC([S-])N1,213.6